## Bond lengths and angles (computed, gas phase, atoms numbered as in the SMILES, hydrogens last)

### CCO[C@@H]1CCS[C@H]1C#CC[Si](C)(C)Cc1nnn(CN)n1

bond,length (Å)
C1-C2,1.510
C2-O3,1.421
O3-C4,1.405
C4-C5,1.517
C5-C6,1.518
C6-S7,1.826
S7-C8,1.839
C8-C9,1.455
C9#C10,1.209
C10-C11,1.455
C11-Si12,1.892
Si12-C13,1.861
Si12-C14,1.860
Si12-C15,1.892
C15-C16,1.480
C16:N17,1.357
N17:N18,1.313
N18:N19,1.316
N19-C20,1.464
C20-N21,1.432
N19:N22,1.328
C8-C4,1.544
N22:C16,1.331

angle,value (degrees)
C1-C2-O3,107.7
C2-O3-C4,114.8
O3-C4-C5,108.3
O3-C4-C8,113.5
C5-C4-C8,106.1
C4-C5-C6,106.9
C5-C6-S7,105.8
C6-S7-C8,94.4
S7-C8-C9,109.5
S7-C8-C4,105.2
C9-C8-C4,114.8
C8-C9-C10,176.9
C9-C10-C11,173.6
C10-C11-Si12,109.0

### CCSSCC(C)C

bond,length (Å)
C1-C2,1.516
C2-S3,1.819
S3-S4,2.033
S4-C5,1.817
C5-C6,1.523
C6-C7,1.522
C6-C8,1.525

angle,value (degrees)
C1-C2-S3,113.5
C2-S3-S4,103.8
S3-S4-C5,103.1
S4-C5-C6,116.2
C5-C6-C7,112.1
C5-C6-C8,109.1
C7-C6-C8,110.8

### CCO[C@@H](Oc1cccc(F)c1C)[C@@H]1CCC[C@H]2NCCC[C@H]2C1

bond,length (Å)
C1-C2,1.509
C2-O3,1.424
O3-C4,1.397
C4-O5,1.416
O5-C6,1.366
C6:C7,1.391
C7:C8,1.393
C8:C9,1.386
C9:C10,1.385
C10-F11,1.348
C10:C12,1.384
C12-C13,1.498
C4-C14,1.528
C14-C15,1.541
C15-C16,1.528
C16-C17,1.527
C17-C18,1.532
C18-N19,1.468
N19-C20,1.461
C20-C21,1.520
C21-C22,1.526
C22-C23,1.526
C23-C24,1.529
C12:C6,1.403
C24-C14,1.530
C23-C18,1.532

angle,value (degrees)
C1-C2-O3,107.0
C2-O3-C4,115.5
O3-C4-O5,111.5
O3-C4-C14,115.1
O5-C4-C14,106.4
C4-O5-C6,118.5
O5-C6-C7,124.2
O5-C6-C12,114.1
C7-C6-C12,121.7
C6-C7-C8,119.1
C7-C8-C9,121.0
C8-C9-C10,117.9
C9-C10-F11,117.8
C9-C10-C12,123.9

### O=C(c1cccc(B(O)O)n1)c1ncccc1C(F)F

bond,length (Å)
O1=C2,1.214
C2-C3,1.493
C3:C4,1.393
C4:C5,1.386
C5:C6,1.389
C6:C7,1.395
C7-B8,1.574
B8-O9,1.354
B8-O10,1.358
C7:N11,1.346
C2-C12,1.504
C12:N13,1.333
N13:C14,1.335
C14:C15,1.388
C15:C16,1.388
C16:C17,1.387
C17-C18,1.504
C18-F19,1.361
C18-F20,1.357
N11:C3,1.333
C17:C12,1.397

angle,value (degrees)
O1-C2-C3,121.6
O1-C2-C12,120.2
C3-C2-C12,118.3
C2-C3-C4,119.5
C2-C3-N11,116.9
C4-C3-N11,123.6
C3-C4-C5,118.2
C4-C5-C6,118.6
C5-C6-C7,119.6
C6-C7-B8,124.2
C6-C7-N11,121.7
B8-C7-N11,114.1
C7-B8-O9,119.0
C7-B8-O10,119.4